# Isomers (computed, gas phase, 298.15 K)

## C11H14O2 (±1 kJ/mol)

isomer: enthalpy above the lowest of these (kJ/mol)
- CO/C=C\Cc1ccc(OC)cc1: 5.7
- CO/C=C/Cc1ccc(OC)cc1: 0.0

## C4H6BNO5 (±0.9 kJ/mol)

- O=C1NC(=O)[C@@H](B(O)O)[C@H]1O: 7.1
- O=C1NC(=O)[C@H](B(O)O)[C@H]1O: 0.0

## C17H21NO5 (±4 kJ/mol)

- C=CO[C@H](c1cccc(C(=O)OC)n1)[C@H]1OCO[C@@H](C)[C@@H]1C=C: 296.7
- CC(=O)NCC(=O)c1cc(O)cc(C(=O)OC2CCCCC2)c1: 0.0

## C15H14O (±3 kJ/mol)

- C=Cc1cc(O)ccc1Cc1ccccc1: 78.3
- CC(=O)c1ccccc1Cc1ccccc1: 27.1
- CCc1cc(C=O)cc(-c2ccccc2)c1: 25.1
- CC(=O)c1ccc(Cc2ccccc2)cc1: 18.5
- CC(=O)c1cc(C)cc(-c2ccccc2)c1: 0.1
- CC(=O)c1ccc(-c2ccc(C)cc2)cc1: 0.0

## C10H14O2 (±0.9 kJ/mol)

- C=C[C@H]1COC(=O)[C@H]1C1CCC1: 4.4
- C=C[C@H]1COC(=O)[C@@H]1C1CCC1: 0.0

## C12H13NO3 (±1.1 kJ/mol)

- COC(=O)/C=C\c1cccc(NC(C)=O)c1: 17.8
- COC(=O)/C=C/c1cccc(NC(C)=O)c1: 0.0